**Conformers (calculated, gas phase, atoms numbered as in the SMILES, hydrogens last, ±0.1 kcal/mol)**

**Nc1ccc(C[C@@](N)(O)c2ccco2)cc1**

conformer  shape                                                                                          energy above the lowest (kcal/mol)
1          H17-N1-C2-C3 156°; C4-C5-C6-C7 94°; C5-C6-C7-N8 -175°; C6-C7-N8-H23 63°; C6-C7-O9-H25 50°      0.00
2          H17-N1-C2-C3 -27°; C4-C5-C6-C7 88°; C5-C6-C7-N8 178°; C6-C7-N8-H23 57°; C6-C7-O9-H25 69°       0.24
3          H17-N1-C2-C3 27°; C4-C5-C6-C7 101°; C5-C6-C7-N8 -49°; C6-C7-N8-H23 -84°; C6-C7-O9-H25 -158°    0.75
4          H17-N1-C2-C3 -156°; C4-C5-C6-C7 -95°; C5-C6-C7-N8 177°; C6-C7-N8-H23 -81°; C6-C7-O9-H25 -164°  1.43
5          H17-N1-C2-C3 -27°; C4-C5-C6-C7 -95°; C5-C6-C7-N8 179°; C6-C7-N8-H23 -170°; C6-C7-O9-H25 -79°   1.74

**C#CC(F)(F)[C@@H]1c2c(cccc2[Si](C)(C)C)N[C@@]1(S)/C=N/O**

conformer  shape                                                                                                        energy above the lowest (kcal/mol)
1          C2-C3-C6-C7 58°; C11-C12-Si13-C14 76°; N17-C18-S19-H38 59°; N17-C18-C20-N21 127°; C20-N21-O22-H40 180°       0.00
2          C2-C3-C6-C7 -167°; C11-C12-Si13-C14 -159°; N17-C18-S19-H38 -57°; N17-C18-C20-N21 -7°; C20-N21-O22-H40 -179°  0.45
3          C2-C3-C6-C7 -173°; C11-C12-Si13-C14 74°; N17-C18-S19-H38 57°; N17-C18-C20-N21 129°; C20-N21-O22-H40 179°     0.84
4          C2-C3-C6-C7 -169°; C11-C12-Si13-C14 73°; N17-C18-S19-H38 -63°; N17-C18-C20-N21 129°; C20-N21-O22-H40 179°    1.36
5          C2-C3-C6-C7 -170°; C11-C12-Si13-C14 -44°; N17-C18-S19-H38 175°; N17-C18-C20-N21 136°; C20-N21-O22-H40 178°   1.40

**C#CC(F)(F)[C@@H]1c2c(cccc2[Si](C)(C)C)N[C@]1(S)/C=N\O**

conformer  shape                                                                                                                                          energy above the lowest (kcal/mol)
1          C2-C3-C6-C7 62°; C11-C12-Si13-C14 -41°; N17-C18-S19-H38 -168°; N17-C18-C20-N21 -180°; C20-N21-O22-H40 176°                                     0.00
2          C2-C3-C6-C7 64°; C11-C12-Si13-C14 -160°; N17-C18-S19-H38 174°; N17-C18-C20-N21 6°; C20-N21-O22-H40 179°; hydrogen bond N17-H···O22 1.94 Å      2.87
3          C2-C3-C6-C7 -170°; C11-C12-Si13-C14 -163°; N17-C18-S19-H38 -54°; N17-C18-C20-N21 -3°; C20-N21-O22-H40 -178°; hydrogen bond N17-H···O22 1.93 Å  3.66
4          C2-C3-C6-C7 64°; C11-C12-Si13-C14 -44°; N17-C18-S19-H38 4°; N17-C18-C20-N21 174°; C20-N21-O22-H40 -178°                                        3.88

**NCc1ccon1**

conformer  shape                               energy above the lowest (kcal/mol)
1          H8-N1-C2-C3 -174°; N1-C2-C3-C4 48°  0.00
2          H8-N1-C2-C3 -60°; N1-C2-C3-C4 70°   0.40

13
NCc1ccon1 conformer 1, 0.00 kcal/mol
N -1.07 -0.01 -1.73
C 0.15 0.61 -1.21
C 0.32 0.27 0.23
C 0.21 -1.01 0.85
C 0.46 -0.75 2.15
O 0.70 0.56 2.33
N 0.60 1.20 1.10
H -1.13 0.13 -2.73
H -1.88 0.42 -1.32
H 0.99 0.20 -1.77
H 0.19 1.70 -1.31
H -0.03 -1.95 0.38
H 0.50 -1.36 3.03

13
NCc1ccon1 conformer 2, 0.40 kcal/mol
N -1.44 -0.91 -1.41
C -0.16 -0.20 -1.43
C 0.27 0.35 -0.11
C 0.70 -0.35 1.06
C 0.91 0.64 1.96
O 0.63 1.83 1.43
N 0.22 1.64 0.11
H -1.40 -1.69 -0.77
H -2.17 -0.29 -1.07
H -0.23 0.62 -2.14
H 0.60 -0.88 -1.80
H 0.84 -1.41 1.19
H 1.24 0.64 2.98

**O=C(Oc1ccsn1)[C@@H]1CCC[C@@H]2CCOC[C@H]2SC1**

conformer  shape                                                                                                energy above the lowest (kcal/mol)
1          O1-C2-O3-C4 -1°; C2-O3-C4-C5 51°; O1-C2-C9-C10 107°; C12 on C13 equatorial; S19 on C18 equatorial    0.00
2          O1-C2-O3-C4 1°; C2-O3-C4-C5 -80°; O1-C2-C9-C10 105°; C12 on C13 equatorial; S19 on C18 equatorial    0.43
3          O1-C2-O3-C4 -1°; C2-O3-C4-C5 -46°; O1-C2-C9-C10 -103°; C12 on C13 equatorial; S19 on C18 equatorial  2.69

**O=C(Oc1ccsn1)[C@@H]1CCC[C@H]2CCOC[C@@H]2SC1**

conformer  shape                                                                                              energy above the lowest (kcal/mol)
1          O1-C2-O3-C4 -2°; C2-O3-C4-C5 32°; O1-C2-C9-C10 108°; C12 on C13 equatorial; S19 on C18 equatorial  0.00
2          O1-C2-O3-C4 1°; C2-O3-C4-C5 -48°; O1-C2-C9-C10 7°; C12 on C13 equatorial; S19 on C18 equatorial    0.44
3          O1-C2-O3-C4 0°; C2-O3-C4-C5 48°; O1-C2-C9-C10 -109°; C12 on C13 equatorial; S19 on C18 equatorial  0.55
4          O1-C2-O3-C4 0°; C2-O3-C4-C5 78°; O1-C2-C9-C10 -104°; C12 on C13 equatorial; S19 on C18 equatorial  0.87
5          O1-C2-O3-C4 0°; C2-O3-C4-C5 41°; O1-C2-C9-C10 -90°; C12 on C13 equatorial; S19 on C18 equatorial   1.05